## Binding of pairs of molecules (calculated, isolated molecules, best geometry found, against the relaxed molecules far apart, ±0.1 kcal/mol)

pair,binding energy (kcal/mol),closest contact
N[C@@H](Br)CO with chlorobenzene (Clc1ccccc1),4.3,H···H 2.45 Å
C[Si](C)(C)C[SiH3] with acetonitrile (CC#N),3.7,H···N 2.62 Å
thiophene (c1ccsc1) with bromomethane (CBr),3.3,C···H 2.76 Å
O=C(Cl)CCO with toluene (Cc1ccccc1),5.3,H···C 2.70 Å
tetramethylammonium (C[N+](C)(C)C) with ethanol (CCO),11.7,H···O 2.31 Å
N#C[C@@H](N)CN with dimethyl ether (COC),3.0,H···O 2.35 Å
C=C(O)CCC with dimethyl sulfide (CSC),7.0,H···S 2.34 Å
N[C@@H](O)CCl with chloroform (ClC(Cl)Cl),4.7,N···H 2.19 Å
nitromethane (C[N+](=O)[O-]) with ethylene glycol (OCCO),6.9,H···O 2.36 Å
CS(=O)(=O)C=S with acetamide (CC(N)=O),10.0,O···H 2.01 Å
CS[C@@H](C)F with water (O),5.1,S···H 2.45 Å
CC/C=C/OC with hydrogen fluoride (F),8.5,O···H 1.69 Å